Bonds broken and formed (computed, gas phase, 298.15 K, bond dissociation enthalpies in kJ/mol, machine-learned potential, ±2 kJ/mol)

C#CC1=CC2CCC1C2 + chlorine (ClCl) → chloroacetylene (C#CCl) + ClC1=CC2CCC1C2
Broken: C-C in C#CC1=CC2CCC1C2 600, Cl-Cl in chlorine (ClCl) 242
Formed: C-Cl in chloroacetylene (C#CCl) 459, C-Cl in ClC1=CC2CCC1C2 417
ΔH = 842 - 876 = -34 kJ/mol